**Electron affinities of radicals (calculated, gas phase, 298.15 K, ±1.9 kJ/mol)**

radical: anion | electron affinity (kJ/mol)
[NH]C(=O)C1(N)CC1F: [NH-]C(=O)C1(N)CC1F | 311.1
[NH]C1(C(N)=O)CC1F: [NH-]C1(C(N)=O)CC1F | 145.2